# Proton affinities (computed, isolated molecules, 298.15 K, ±2 kJ/mol)

## NCN1CCC(c2ccccc2)CC1=O

ion formed,atom,proton affinity (kJ/mol)
NCN1CCC(c2ccccc2)CC1=[OH+],O,952.8
[NH3+]CN1CCC(c2ccccc2)CC1=O,N,941.9

## NCN1CCCCC1=O

ion formed,atom,proton affinity (kJ/mol)
NCN1CCCCC1=[OH+],O,949.9
[NH3+]CN1CCCCC1=O,N,940.3

## NN1CCC(Br)CC1=O

ion formed,atom,proton affinity (kJ/mol)
NN1CCC(Br)CC1=[OH+],O,917.4
[NH3+]N1CCC(Br)CC1=O,N,881.5

## NN1CCC(C(F)(F)F)CC1=O

ion formed,atom,proton affinity (kJ/mol)
NN1CCC(C(F)(F)F)CC1=[OH+],O,901.7
[NH3+]N1CCC(C(F)(F)F)CC1=O,N,872.1

## NN1CCC(C2CC2)CC1=O

ion formed,atom,proton affinity (kJ/mol)
NN1CCC(C2CC2)CC1=[OH+],O,936.4
[NH3+]N1CCC(C2CC2)CC1=O,N,895.1

## NN1CCC(C=O)CC1=O

ion formed,atom,proton affinity (kJ/mol)
NN1CCC(C=O)CC1=[OH+],O,928.9
[NH3+]N1CCC(C=O)CC1=O,N,893.6

## NN1CCC(F)CC1=O

ion formed,atom,proton affinity (kJ/mol)
NN1CCC(F)CC1=[OH+],O,915.9
[NH3+]N1CCC(F)CC1=O,N,879.4

## NN1CCC(S)CC1=O

ion formed,atom,proton affinity (kJ/mol)
NN1CCC(S)CC1=[OH+],O,923.7
[NH3+]N1CCC(S)CC1=O,N,887.4
NN1CCC([SH2+])CC1=O,S,782.8